Conformers (computed, isolated molecules, atoms numbered as in the SMILES, hydrogens last, ±0.1 kcal/mol)

**C=C(CO/C=C/C1CCC1)c1ccncc1**

conformer: shape | ΔE (kcal/mol)
1: C1-C2-C3-O4 102°; C2-C3-O4-C5 179°; C3-O4-C5-C6 0°; C5-C6-C7-C8 -127°; C1-C2-C11-C12 29° | 0.00
2: C1-C2-C3-O4 -103°; C2-C3-O4-C5 -176°; C3-O4-C5-C6 0°; C5-C6-C7-C8 -125°; C1-C2-C11-C12 -22° | 0.00
3: C1-C2-C3-O4 -7°; C2-C3-O4-C5 176°; C3-O4-C5-C6 2°; C5-C6-C7-C8 116°; C1-C2-C11-C12 -155° | 0.90
4: C1-C2-C3-O4 -103°; C2-C3-O4-C5 -171°; C3-O4-C5-C6 -164°; C5-C6-C7-C8 -128°; C1-C2-C11-C12 -30° | 2.03
5: C1-C2-C3-O4 6°; C2-C3-O4-C5 -178°; C3-O4-C5-C6 -171°; C5-C6-C7-C8 -130°; C1-C2-C11-C12 -32° | 2.20

**C=C(CO/C=C\C1CCC1)c1ccncc1**

1: C1-C2-C3-O4 134°; C2-C3-O4-C5 -64°; C3-O4-C5-C6 141°; C5-C6-C7-C8 132°; C1-C2-C11-C12 152° | 0.00
2: C1-C2-C3-O4 -110°; C2-C3-O4-C5 67°; C3-O4-C5-C6 -156°; C5-C6-C7-C8 -130°; C1-C2-C11-C12 -28° | 1.12
3: C1-C2-C3-O4 -103°; C2-C3-O4-C5 -168°; C3-O4-C5-C6 -174°; C5-C6-C7-C8 132°; C1-C2-C11-C12 -27° | 2.00
4: C1-C2-C3-O4 -128°; C2-C3-O4-C5 -171°; C3-O4-C5-C6 171°; C5-C6-C7-C8 -164°; C1-C2-C11-C12 -151° | 2.47